Bond dissociation enthalpy by substituent, calculated (isolated molecules, 298.15 K, ±2 kJ/mol):

{"substituent": "H", "molecule": "CC(=O)OC(=O)CCF", "product": "CC(=O)O[C]=O + [CH2]CF", "bond_dissociation_enthalpy_kj_per_mol": 375}
{"substituent": "aminomethyl", "molecule": "NCCC(=O)OC(=O)CCF", "product": "NCCC(=O)O[C]=O + [CH2]CF", "bond_dissociation_enthalpy_kj_per_mol": 375}
{"substituent": "methyl", "molecule": "CCC(=O)OC(=O)CCF", "product": "CCC(=O)O[C]=O + [CH2]CF", "bond_dissociation_enthalpy_kj_per_mol": 376}
{"substituent": "chloromethyl", "molecule": "O=C(CCF)OC(=O)CCCl", "product": "O=[C]OC(=O)CCCl + [CH2]CF", "bond_dissociation_enthalpy_kj_per_mol": 377}
{"substituent": "benzyl", "molecule": "O=C(CCF)OC(=O)CCc1ccccc1", "product": "O=[C]OC(=O)CCc1ccccc1 + [CH2]CF", "bond_dissociation_enthalpy_kj_per_mol": 378}
{"substituent": "silyl", "molecule": "O=C(C[SiH3])OC(=O)CCF", "product": "O=[C]OC(=O)C[SiH3] + [CH2]CF", "bond_dissociation_enthalpy_kj_per_mol": 381}
{"substituent": "bromo", "molecule": "O=C(CBr)OC(=O)CCF", "product": "O=[C]OC(=O)CBr + [CH2]CF", "bond_dissociation_enthalpy_kj_per_mol": 383}
{"substituent": "methylsulfonyl", "molecule": "CS(=O)(=O)CC(=O)OC(=O)CCF", "product": "CS(=O)(=O)CC(=O)O[C]=O + [CH2]CF", "bond_dissociation_enthalpy_kj_per_mol": 386}